**Calculated bonds broken and formed (gas phase, 298.15 K, bond dissociation enthalpies in kJ/mol, ±2 kJ/mol)**

O=C(C=CCC(F)(F)F)CCl + bromine (BrBr) -> O=C(C=CBr)CCl + FC(F)(F)CBr
Broken: C-C in O=C(C=CCC(F)(F)F)CCl 434, Br-Br in bromine (BrBr) 192
Formed: C-Br in O=C(C=CBr)CCl 335, C-Br in FC(F)(F)CBr 288
ΔH = 626 - 623 = 3 kJ/mol